## Calculated reaction energies (gas phase, 298.15 K, from a machine-learned potential, ±3 kJ/mol)

reaction	type	reaction enthalpy (kJ/mol)	Gibbs energy of reaction (kJ/mol)
Nc1ccc(CCC(=O)O)cc1 ⇌ CCc1ccc(N)cc1 + carbon dioxide, O=C=O	loss of carbon dioxide	-25.3	-71.9
Nc1ccc(CCC(=O)O)cc1 + nitric acid, O[N+](=O)[O-] ⇌ Nc1ccc(CCC(=O)O)cc1[N+](=O)[O-] + water, O	nitration of the aromatic ring with nitric acid	-137.6	-129.5
Nc1ccc(CCC(=O)O)cc1 + chlorine, ClCl ⇌ Nc1ccc(CCC(=O)O)c(Cl)c1 + hydrogen chloride, Cl	chlorination of the aromatic ring	-128.5	-125.2
Nc1ccc(CCC(=O)O)cc1 + methane, C ⇌ propionic acid, CCC(=O)O + Cc1ccc(N)cc1	exchange of groups with methane	12.3	-2.0
Nc1ccc(CCC(=O)O)cc1 + methylamine, CN ⇌ CNC(=O)CCc1ccc(N)cc1 + water, O	condensation of the acid with methylamine	-30.6	-27.5
Nc1ccc(CCC(=O)O)cc1 + chlorine, ClCl ⇌ Nc1ccc(CC(Cl)C(=O)O)cc1 + hydrogen chloride, Cl	chlorination of a saturated carbon	-111.6	-109.1
Nc1ccc(CCC(=O)O)cc1 + chlorine, ClCl ⇌ Nc1ccc(CCC(=O)O)cc1Cl + hydrogen chloride, Cl	chlorination of the aromatic ring	-128.8	-125.3
Nc1ccc(CCC(=O)O)cc1 + methanol, CO ⇌ COC(=O)CCc1ccc(N)cc1 + water, O	esterification with methanol	-20.7	-14.9
Nc1ccc(CCF)cc1 + methane, C ⇌ CCc1ccc(N)cc1 + fluoromethane, CF	exchange of groups with methane	27.3	22.2
Nc1ccc(CCF)cc1 + nitric acid, O[N+](=O)[O-] ⇌ Nc1ccc(CCF)cc1[N+](=O)[O-] + water, O	nitration of the aromatic ring with nitric acid	-135.2	-126.7
Nc1ccc(CCF)cc1 + chlorine, ClCl ⇌ Nc1ccc(CC(F)Cl)cc1 + hydrogen chloride, Cl	chlorination of a saturated carbon	-131.8	-128.3
Nc1ccc(CCF)cc1 + nitric acid, O[N+](=O)[O-] ⇌ Nc1ccc(CCF)c([N+](=O)[O-])c1 + water, O	nitration of the aromatic ring with nitric acid	-121.8	-113.3
Nc1ccc(CCF)cc1 + methane, C ⇌ CCF + Cc1ccc(N)cc1	exchange of groups with methane	11.6	1.4
Nc1ccc(CCF)cc1 + chlorine, ClCl ⇌ Nc1ccc(CCF)c(Cl)c1 + hydrogen chloride, Cl	chlorination of the aromatic ring	-125.2	-121.9
Nc1ccc(CCF)cc1 + chlorine, ClCl ⇌ Nc1ccc(C(Cl)CF)cc1 + hydrogen chloride, Cl	chlorination of a saturated carbon	-119.8	-115.9
Nc1ccc(CCF)cc1 + chlorine, ClCl ⇌ Nc1ccc(CCF)cc1Cl + hydrogen chloride, Cl	chlorination of the aromatic ring	-127.6	-124.5
Nc1ccc(CCO)cc1 ⇌ Nc1ccc(CC=O)cc1 + hydrogen, [H][H]	loss of hydrogen from the alcohol	75.9	37.6
Nc1ccc(CCO)cc1 + chlorine, ClCl ⇌ Nc1ccc(CCO)cc1Cl + hydrogen chloride, Cl	chlorination of the aromatic ring	-127.9	-124.8
Nc1ccc(CCO)cc1 + nitric acid, O[N+](=O)[O-] ⇌ Nc1ccc(CCO)c([N+](=O)[O-])c1 + water, O	nitration of the aromatic ring with nitric acid	-119.3	-112.1
Nc1ccc(CCO)cc1 + chlorine, ClCl ⇌ Nc1ccc(CCO)c(Cl)c1 + hydrogen chloride, Cl	chlorination of the aromatic ring	-125.6	-122.8
Nc1ccc(CCO)cc1 + chlorine, ClCl ⇌ Nc1ccc(CC(O)Cl)cc1 + hydrogen chloride, Cl	chlorination of a saturated carbon	-144.9	-140.6
Nc1ccc(CCO)cc1 + nitric acid, O[N+](=O)[O-] ⇌ Nc1ccc(CCO)cc1[N+](=O)[O-] + water, O	nitration of the aromatic ring with nitric acid	-134.2	-127.0
Nc1ccc(CCO)cc1 + chlorine, ClCl ⇌ Nc1ccc(C(Cl)CO)cc1 + hydrogen chloride, Cl	chlorination of a saturated carbon	-129.0	-125.8
Nc1ccc(CCO)cc1 + methane, C ⇌ ethanol, CCO + Cc1ccc(N)cc1	exchange of groups with methane	17.4	5.3
O=C(O)CCC1CCC1 + methane, C ⇌ methylcyclobutane, CC1CCC1 + propionic acid, CCC(=O)O	exchange of groups with methane	12.1	2.1
O=C(O)CCC1CCC1 + methane, C ⇌ acetic acid, CC(=O)O + ethylcyclobutane, CCC1CCC1	exchange of groups with methane	11.9	1.1
O=C(O)CCC1CCC1 + hydrogen, [H][H] ⇌ CCC(C)CCC(=O)O	opening of the four-membered ring with hydrogen	-142.7	-111.5
O=C(O)CCC1CCC1 + hydrogen, [H][H] ⇌ CCCCCCC(=O)O	opening of the four-membered ring with hydrogen	-138.8	-106.8
O=C(O)CCC1CCC1 + chlorine, ClCl ⇌ O=C(O)C(Cl)CC1CCC1 + hydrogen chloride, Cl	chlorination of a saturated carbon	-108.7	-106.4
O=C(O)CCC1CCC1 + methanol, CO ⇌ COC(=O)CCC1CCC1 + water, O	esterification with methanol	-20.1	-14.7
O=C(O)CCC1CCC1 + methylamine, CN ⇌ CNC(=O)CCC1CCC1 + water, O	condensation of the acid with methylamine	-25.4	-23.0
O=C(O)CCC1CCC1 + chlorine, ClCl ⇌ O=C(O)CCC1CC(Cl)C1 + hydrogen chloride, Cl	chlorination of a saturated carbon	-135.5	-132.8